## Electron affinities of radicals (computed, gas phase, 298.15 K, machine-learned potential, ±0.02 eV)

radical,anion,electron affinity (eV)
COc1n[nH]nc1C(O)[N]N,COc1n[nH]nc1C(O)[N-]N,0.866
C#Cc1cc(C[O])on1,C#Cc1cc(C[O-])on1,2.620
COc1n[nH]nc1C([O])NN,COc1n[nH]nc1C([O-])NN,2.684
N#C[C](CC=O)C(=O)NCC1CC1,N#C[C-](CC=O)C(=O)NCC1CC1,2.855
N#CC([CH]C=O)C(=O)NCC1CC1,N#CC([CH-]C=O)C(=O)NCC1CC1,3.142
COC1=N[N]N=C1C(O)NN,COc1n[n-]nc1C(O)NN,3.283
[C]#CCN=C(CCl)OC,[C-]#CCN=C(CCl)OC,3.302
[NH]C(=O)c1cnsc1Cl,[NH-]C(=O)c1cnsc1Cl,3.413
N#CC(CC=O)C(=O)[N]CC1CC1,N#CC(CC=O)C(=O)[N-]CC1CC1,3.504
[C]#Cc1cc(CO)on1,[C-]#Cc1cc(CO)on1,3.673